Computed conformers (gas phase, atoms numbered as in the SMILES, hydrogens last, machine-learned potential, ±0.4 kJ/mol):

CCOc1ccc(OC)cc1:

| conformer | shape | energy above the lowest (kJ/mol) |
| --- | --- | --- |
| 1 | C1-C2-O3-C4 -180°; C2-O3-C4-C5 0°; C6-C7-O8-C9 0° | 0.00 |
| 2 | C1-C2-O3-C4 -179°; C2-O3-C4-C5 180°; C6-C7-O8-C9 1° | 1.22 |
| 3 | C1-C2-O3-C4 -78°; C2-O3-C4-C5 178°; C6-C7-O8-C9 -180° | 5.32 |
| 4 | C1-C2-O3-C4 -75°; C2-O3-C4-C5 173°; C6-C7-O8-C9 0° | 6.25 |
| 5 | C1-C2-O3-C4 77°; C2-O3-C4-C5 -176°; C6-C7-O8-C9 -1° | 6.26 |

CCOc1ccc(OCc2ncnc3n[nH]nc23)c(CN)c1OC:

| conformer | shape | energy above the lowest (kJ/mol) |
| --- | --- | --- |
| 1 | C1-C2-O3-C4 -180°; C2-O3-C4-C5 -1°; C6-C7-O8-C9 -3°; C7-O8-C9-C10 -176°; O8-C9-C10-N11 -139°; hydrogen bond N21-H···N17 2.30 Å | 0.00 |
| 2 | C1-C2-O3-C4 180°; C2-O3-C4-C5 1°; C6-C7-O8-C9 4°; C7-O8-C9-C10 173°; O8-C9-C10-N11 135° | 3.21 |
| 3 | C1-C2-O3-C4 174°; C2-O3-C4-C5 105°; C6-C7-O8-C9 12°; C7-O8-C9-C10 170°; O8-C9-C10-N11 140° | 7.37 |
| 4 | C1-C2-O3-C4 -180°; C2-O3-C4-C5 0°; C6-C7-O8-C9 -11°; C7-O8-C9-C10 -172°; O8-C9-C10-N11 -137° | 7.59 |
| 5 | C1-C2-O3-C4 -179°; C2-O3-C4-C5 -2°; C6-C7-O8-C9 10°; C7-O8-C9-C10 67°; O8-C9-C10-N11 37° | 17.65 |

CCOc1ccc(P(C)C)cn1:

| conformer | shape | energy above the lowest (kJ/mol) |
| --- | --- | --- |
| 1 | C1-C2-O3-C4 180°; C2-O3-C4-C5 -180°; C6-C7-P8-C9 51° | 0.00 |
| 2 | C1-C2-O3-C4 82°; C2-O3-C4-C5 -179°; C6-C7-P8-C9 51° | 1.61 |
| 3 | C1-C2-O3-C4 179°; C2-O3-C4-C5 -180°; C6-C7-P8-C9 130° | 2.36 |
| 4 | C1-C2-O3-C4 82°; C2-O3-C4-C5 -179°; C6-C7-P8-C9 129° | 4.08 |

CCOc1ccc(S(=O)(=O)COC)c([C@@H](C)[C@@H]2CC[C@H]2Br)c1:

| conformer | shape | energy above the lowest (kJ/mol) |
| --- | --- | --- |
| 1 | C1-C2-O3-C4 77°; C2-O3-C4-C5 6°; C6-C7-S8-O9 133°; C7-S8-C11-O12 38°; S8-C11-O12-C13 77° | 0.00 |
| 2 | C1-C2-O3-C4 178°; C2-O3-C4-C5 2°; C6-C7-S8-O9 -139°; C7-S8-C11-O12 -57°; S8-C11-O12-C13 -175° | 0.65 |
| 3 | C1-C2-O3-C4 180°; C2-O3-C4-C5 1°; C6-C7-S8-O9 141°; C7-S8-C11-O12 55°; S8-C11-O12-C13 86° | 2.22 |
| 4 | C1-C2-O3-C4 77°; C2-O3-C4-C5 7°; C6-C7-S8-O9 -4°; C7-S8-C11-O12 161°; S8-C11-O12-C13 69° | 2.26 |
| 5 | C1-C2-O3-C4 180°; C2-O3-C4-C5 1°; C6-C7-S8-O9 -136°; C7-S8-C11-O12 -53°; S8-C11-O12-C13 -172° | 8.93 |